Computed proton affinities of CC(C)c1cc(CN)no1 (isolated molecules, 298.15 K, from a machine-learned potential, ±0.5 kcal/mol)

ion formed	atom	proton affinity (kcal/mol)
CC(C)c1cc(C[NH3+])no1	N	221.1
CC(C)c1cc(CN)[nH+]o1	N	221.1